Computed conformers (isolated molecules, atoms numbered as in the SMILES, hydrogens last, machine-learned potential, ±0.4 kJ/mol)

**C=CC[C@@H]1NC(=O)[C@@H]1[S@](C)=O**

{"conformer": "1", "shape": "C1-C2-C3-C4 112°; C2-C3-C4-N5 -69°; C6-C8-S9-C10 71°", "energy_above_the_lowest_kj_per_mol": 0.00}
{"conformer": "2", "shape": "C1-C2-C3-C4 -119°; C2-C3-C4-N5 177°; C6-C8-S9-C10 65°", "energy_above_the_lowest_kj_per_mol": 1.47}
{"conformer": "3", "shape": "C1-C2-C3-C4 107°; C2-C3-C4-N5 175°; C6-C8-S9-C10 69°", "energy_above_the_lowest_kj_per_mol": 3.45}
{"conformer": "4", "shape": "C1-C2-C3-C4 -113°; C2-C3-C4-N5 -69°; C6-C8-S9-C10 71°", "energy_above_the_lowest_kj_per_mol": 3.67}

**C=CC[C@@H]1NC(=O)[C@H]1[S@@](C)=O**

{"conformer": "1", "shape": "C1-C2-C3-C4 112°; C2-C3-C4-N5 -69°; C6-C8-S9-C10 -65°", "energy_above_the_lowest_kj_per_mol": 0.00}
{"conformer": "2", "shape": "C1-C2-C3-C4 -116°; C2-C3-C4-N5 172°; C6-C8-S9-C10 -66°", "energy_above_the_lowest_kj_per_mol": 0.74}
{"conformer": "3", "shape": "C1-C2-C3-C4 119°; C2-C3-C4-N5 54°; C6-C8-S9-C10 -66°", "energy_above_the_lowest_kj_per_mol": 1.64}
{"conformer": "4", "shape": "C1-C2-C3-C4 116°; C2-C3-C4-N5 172°; C6-C8-S9-C10 -65°", "energy_above_the_lowest_kj_per_mol": 3.14}
{"conformer": "5", "shape": "C1-C2-C3-C4 110°; C2-C3-C4-N5 -67°; C6-C8-S9-C10 35°", "energy_above_the_lowest_kj_per_mol": 3.74}

**C=CC[C@@H]1NC(=O)[C@H]1[S@](C)=O**

{"conformer": "1", "shape": "C1-C2-C3-C4 108°; C2-C3-C4-N5 -67°; C6-C8-S9-C10 -75°", "energy_above_the_lowest_kj_per_mol": 0.00}
{"conformer": "2", "shape": "C1-C2-C3-C4 125°; C2-C3-C4-N5 175°; C6-C8-S9-C10 -71°", "energy_above_the_lowest_kj_per_mol": 2.70}
{"conformer": "3", "shape": "C1-C2-C3-C4 -6°; C2-C3-C4-N5 -70°; C6-C8-S9-C10 -74°", "energy_above_the_lowest_kj_per_mol": 3.00}
{"conformer": "4", "shape": "C1-C2-C3-C4 115°; C2-C3-C4-N5 51°; C6-C8-S9-C10 -75°", "energy_above_the_lowest_kj_per_mol": 3.23}

**CCc1cc(OC[C@@H]2CC[C@@]34CCC[C@@H]3CCC[C@@H]4C2)ccn1**

{"conformer": "1", "shape": "C1-C2-C3-C4 112°; C4-C5-O6-C7 1°; C5-O6-C7-C8 177°; O6-C7-C8-C9 -62°; C7 on C8 equatorial; C12 on C11 axial; C15 on C11 equatorial; C18 on C19 equatorial; C10 on C11 equatorial; C12 on C11 axial; C14 on C15 equatorial; C20 on C19 equatorial", "energy_above_the_lowest_kj_per_mol": 0.00}
{"conformer": "2", "shape": "C1-C2-C3-C4 115°; C4-C5-O6-C7 1°; C5-O6-C7-C8 179°; O6-C7-C8-C9 64°; C7 on C8 equatorial; C12 on C11 axial; C15 on C11 equatorial; C18 on C19 equatorial; C10 on C11 equatorial; C12 on C11 axial; C14 on C15 equatorial; C20 on C19 equatorial", "energy_above_the_lowest_kj_per_mol": 0.64}
{"conformer": "3", "shape": "C1-C2-C3-C4 110°; C4-C5-O6-C7 -175°; C5-O6-C7-C8 77°; O6-C7-C8-C9 -179°; C7 on C8 equatorial; C12 on C11 axial; C15 on C11 equatorial; C18 on C19 equatorial; C10 on C11 equatorial; C12 on C11 axial; C14 on C15 equatorial; C20 on C19 equatorial", "energy_above_the_lowest_kj_per_mol": 2.52}
{"conformer": "4", "shape": "C1-C2-C3-C4 -4°; C4-C5-O6-C7 -1°; C5-O6-C7-C8 178°; O6-C7-C8-C9 -63°; C7 on C8 equatorial; C12 on C11 axial; C15 on C11 equatorial; C18 on C19 equatorial; C10 on C11 equatorial; C12 on C11 axial; C14 on C15 equatorial; C20 on C19 equatorial", "energy_above_the_lowest_kj_per_mol": 2.75}
{"conformer": "5", "shape": "C1-C2-C3-C4 171°; C4-C5-O6-C7 178°; C5-O6-C7-C8 -176°; O6-C7-C8-C9 -175°; C7 on C8 equatorial; C12 on C11 axial; C15 on C11 equatorial; C18 on C19 equatorial; C10 on C11 equatorial; C12 on C11 axial; C14 on C15 equatorial; C20 on C19 equatorial", "energy_above_the_lowest_kj_per_mol": 4.38}